## Vibrations (computed, gas phase, harmonic)

### O=S(=O)(c1ccncn1)c1ccco1, C8H6N2O3S

Vibrational wavenumbers, cm⁻¹: 30, 45, 53, 136, 164, 185, 275, 296, 338, 353, 363, 431, 525, 562, 604, 626, 658, 680, 761, 772, 784, 855, 865, 898, 904, 934, 985, 1004, 1022, 1027, 1085, 1093, 1139, 1171, 1177, 1201, 1228, 1235, 1260, 1319, 1402, 1413, 1417, 1485, 1505, 1598, 1604, 1608, 3188, 3203, 3235, 3267, 3283, 3293
Zero-point energy: 3.753 eV
Entropy at 298.15 K (vibrations below 60 cm^-1 counted as 60): 447.3 J/(mol K)
Rotational constants (GHz): 1.124, 0.486, 0.424

### O=S(=O)(c1ccnnc1)[C@@]12CC[C@@H]1CNC[C@@H](CCO)[C@H]2/C=N/O, C15H22N4O4S

Vibrational wavenumbers, cm⁻¹: 31, 36, 52, 66, 71, 76, 95, 108, 126, 158, 172, 183, 188, 200, 210, 233, 253, 265, 272, 290, 297, 310, 330, 334, 355, 373, 384, 399, 404, 440, 452, 456, 517, 542, 569, 575, 604, 639, 667, 707, 735, 756, 762, 771, 781, 790, 819, 871, 891, 908, 930, 955, 959, 969, 980, 988, 998, 1004, 1018, 1032, 1049, 1056, 1067, 1080, 1092, 1102, 1110, 1114, 1130, 1142, 1151, 1156, 1160, 1187, 1196, 1204, 1211, 1238, 1246, 1267, 1272, 1282, 1287, 1297, 1310, 1312, 1332, 1333, 1347, 1355, 1362, 1368, 1372, 1390, 1399, 1406, 1435, 1441, 1450, 1466, 1474, 1484, 1488, 1489, 1504, 1505, 1524, 1589, 1606, 1697, 2946, 2974, 2989, 3015, 3054, 3060, 3066, 3072, 3074, 3085, 3088, 3091, 3114, 3142, 3149, 3163, 3197, 3201, 3214, 3564, 3838, 3841
Zero-point energy: 10.280 eV
Entropy at 298.15 K (vibrations below 60 cm^-1 counted as 60): 656.8 J/(mol K)
Rotational constants (GHz): 0.263, 0.223, 0.166

### O=S(=O)(c1ccnnc1)[C@@]12CC[C@@H]1CNC[C@H](CCO)[C@@H]2/C=N/O, C15H22N4O4S

Vibrational wavenumbers, cm⁻¹: 32, 46, 49, 62, 75, 94, 108, 130, 137, 151, 165, 183, 191, 200, 214, 234, 268, 292, 295, 312, 327, 334, 352, 363, 376, 392, 394, 411, 418, 452, 471, 507, 515, 533, 563, 568, 594, 630, 648, 666, 679, 733, 762, 766, 803, 808, 845, 880, 892, 910, 917, 951, 959, 970, 971, 973, 996, 1003, 1013, 1015, 1029, 1041, 1063, 1074, 1088, 1109, 1118, 1126, 1130, 1139, 1156, 1159, 1164, 1180, 1198, 1203, 1223, 1236, 1254, 1262, 1273, 1284, 1288, 1302, 1309, 1311, 1330, 1332, 1350, 1357, 1376, 1376, 1385, 1393, 1400, 1407, 1415, 1433, 1450, 1471, 1479, 1486, 1490, 1501, 1508, 1512, 1525, 1586, 1603, 1691, 3022, 3026, 3032, 3036, 3062, 3066, 3068, 3072, 3076, 3082, 3098, 3098, 3131, 3131, 3139, 3165, 3192, 3207, 3209, 3548, 3766, 3838
Zero-point energy: 10.305 eV
Entropy at 298.15 K (vibrations below 60 cm^-1 counted as 60): 645.8 J/(mol K)
Rotational constants (GHz): 0.334, 0.203, 0.179

### O=S(=O)(c1ccnnc1)[C@@]12CC[C@@H]1CNC[C@H](CCO)[C@@H]2/C=N\O, C15H22N4O4S

Vibrational wavenumbers, cm⁻¹: 27, 51, 68, 74, 91, 95, 101, 138, 151, 170, 178, 192, 209, 217, 221, 247, 258, 287, 299, 308, 311, 332, 342, 360, 376, 398, 409, 444, 456, 466, 472, 532, 540, 552, 569, 591, 621, 667, 679, 709, 727, 747, 757, 763, 805, 829, 852, 881, 884, 907, 910, 919, 936, 968, 971, 976, 983, 1001, 1006, 1018, 1030, 1045, 1064, 1076, 1094, 1101, 1116, 1122, 1138, 1148, 1153, 1165, 1165, 1177, 1185, 1210, 1219, 1238, 1247, 1268, 1278, 1284, 1290, 1296, 1308, 1313, 1326, 1347, 1352, 1360, 1373, 1383, 1384, 1390, 1394, 1404, 1409, 1417, 1445, 1471, 1481, 1487, 1493, 1497, 1501, 1513, 1520, 1590, 1609, 1691, 3012, 3018, 3024, 3031, 3046, 3055, 3060, 3069, 3071, 3074, 3080, 3097, 3100, 3147, 3161, 3194, 3195, 3205, 3206, 3525, 3740, 3827
Zero-point energy: 10.325 eV
Entropy at 298.15 K (vibrations below 60 cm^-1 counted as 60): 634.4 J/(mol K)
Rotational constants (GHz): 0.329, 0.217, 0.187

### O=S(=O)(c1ccnnc1)[C@@]12CC[C@@H]1CNC[C@H](CCO)[C@H]2/C=N/O, C15H22N4O4S

Vibrational wavenumbers, cm⁻¹: 26, 42, 50, 54, 70, 78, 97, 104, 133, 139, 158, 175, 186, 212, 220, 231, 257, 268, 283, 296, 317, 329, 357, 370, 377, 387, 406, 408, 411, 419, 462, 478, 488, 497, 541, 555, 588, 629, 649, 665, 698, 752, 760, 765, 814, 828, 874, 890, 898, 918, 934, 944, 954, 970, 979, 1000, 1000, 1006, 1008, 1021, 1032, 1055, 1064, 1075, 1098, 1116, 1122, 1131, 1133, 1140, 1158, 1165, 1168, 1180, 1198, 1202, 1215, 1240, 1251, 1260, 1270, 1278, 1283, 1295, 1303, 1307, 1314, 1321, 1335, 1348, 1355, 1360, 1375, 1382, 1398, 1402, 1426, 1438, 1456, 1471, 1482, 1484, 1485, 1497, 1505, 1509, 1531, 1592, 1608, 1693, 2922, 2958, 3012, 3026, 3038, 3064, 3072, 3073, 3075, 3089, 3092, 3097, 3131, 3157, 3159, 3163, 3195, 3208, 3210, 3563, 3840, 3854
Zero-point energy: 10.286 eV
Entropy at 298.15 K (vibrations below 60 cm^-1 counted as 60): 655.1 J/(mol K)
Rotational constants (GHz): 0.314, 0.217, 0.181

### O=S(=O)(c1ccnnc1)[C@@H]1CN1, C6H7N3O2S

Vibrational wavenumbers, cm⁻¹: 31, 58, 93, 176, 195, 235, 290, 308, 353, 369, 438, 472, 557, 599, 666, 718, 759, 776, 858, 872, 879, 952, 969, 1001, 1003, 1008, 1066, 1112, 1121, 1126, 1143, 1154, 1170, 1198, 1270, 1298, 1306, 1347, 1371, 1391, 1473, 1506, 1591, 1608, 3145, 3183, 3201, 3206, 3217, 3247, 3487
Zero-point energy: 3.755 eV
Entropy at 298.15 K (vibrations below 60 cm^-1 counted as 60): 424.9 J/(mol K)
Rotational constants (GHz): 1.756, 0.590, 0.532